Bonds broken and formed (calculated, isolated molecules, 298.15 K, bond dissociation enthalpies in kJ/mol, machine-learned potential, ±2 kJ/mol)

CN(C)COC(=O)C(N)[N+](=O)[O-] + ammonia, N → NC(=O)C(N)[N+](=O)[O-] + CN(C)CO
Broken: C-O in CN(C)COC(=O)C(N)[N+](=O)[O-] 433.0, N-H in ammonia, N 448.6
Formed: C-N in NC(=O)C(N)[N+](=O)[O-] 428.3, O-H in CN(C)CO 438.5
ΔH = 881.6 - 866.8 = 14.8 kJ/mol

O=C=C(S)Cc1ccncc1 + chloromethane, CCl → Cc1ccncc1 + O=C=C(S)CCl
Broken: C-C in O=C=C(S)Cc1ccncc1 386.8, C-Cl in chloromethane, CCl 349.7
Formed: C-C in Cc1ccncc1 432.1, C-Cl in O=C=C(S)CCl 309.5
ΔH = 736.5 - 741.6 = -5.1 kJ/mol

O=C(O)Cc1ccc(C2CC2)cc1 + methane, C → Cc1ccc(CC(=O)O)cc1 + cyclopropane, C1CC1
Broken: C-C in O=C(O)Cc1ccc(C2CC2)cc1 472.4, C-H in methane, C 438.0
Formed: C-C in Cc1ccc(CC(=O)O)cc1 433.0, C-H in cyclopropane, C1CC1 454.7
ΔH = 910.4 - 887.7 = 22.7 kJ/mol

CN(C)c1cccc(OCF)c1 + chlorine, ClCl → CN(C)c1cccc(OCF)c1Cl + hydrogen chloride, Cl
Broken: C-H in CN(C)c1cccc(OCF)c1 468.9, Cl-Cl in chlorine, ClCl 242.0
Formed: C-Cl in CN(C)c1cccc(OCF)c1Cl 383.2, H-Cl in hydrogen chloride, Cl 431.1
ΔH = 710.9 - 814.3 = -103.4 kJ/mol